Bond strengths (computed, gas phase, 298.15 K, some bonds left out, ±1.8 kJ/mol)

OCn1cnnn1

bond: radicals formed | bond dissociation enthalpy (kJ/mol)
- C-O: hydroxyl radical ([OH]) + [CH2]n1cnnn1 | 386
- C-N: [CH2]O + C1=NN=N[N]1 | 410
- O-H: [O]Cn1cnnn1 + hydrogen atom ([H]) | 451
- C-H: O[CH]n1cnnn1 + hydrogen atom ([H]) | 392
- C-H: OCn1[c]nnn1 + hydrogen atom ([H]) | 507

CCc1cccc(OCS)c1

- C-C: methyl radical ([CH3]) + [CH2]c1cccc(OCS)c1 | 324
- C-C: ethyl radical ([CH2]C) + SCOc1c[c]ccc1 | 428
- C-O: CCc1c[c]ccc1 + [O]CS | 420
- C-O: CCc1cccc([O])c1 + [CH2]S | 250
- C-S: [CH2]Oc1cccc(CC)c1 + sulfanyl radical ([SH]) | 302
- C-H: [CH2]Cc1cccc(OCS)c1 + hydrogen atom ([H]) | 426
- C-H: C[CH]c1cccc(OCS)c1 + hydrogen atom ([H]) | 365
- C-H: CCc1[c]ccc(OCS)c1 + hydrogen atom ([H]) | 475
- C-H: CCc1c[c]cc(OCS)c1 + hydrogen atom ([H]) | 471
- C-H: CCc1cc[c]c(OCS)c1 + hydrogen atom ([H]) | 469
- C-H: CCc1cccc(O[CH]S)c1 + hydrogen atom ([H]) | 393
- S-H: CCc1cccc(OC[S])c1 + hydrogen atom ([H]) | 364
- C-H: CCc1[c]c(OCS)ccc1 + hydrogen atom ([H]) | 467

N#CCNCCl

- C-C: [C]#N + [CH2]NCCl | 467
- C-N: [CH2]C#N + [NH]CCl | 321
- C-N: N#CC[NH] + [CH2]Cl | 363
- C-Cl: [CH2]NCC#N + chlorine atom ([Cl]) | 340
- C-H: N#C[CH]NCCl + hydrogen atom ([H]) | 356
- N-H: N#CC[N]CCl + hydrogen atom ([H]) | 422
- C-H: N#CCN[CH]Cl + hydrogen atom ([H]) | 404

CSC(Br)CO

- C-S: methyl radical ([CH3]) + OCC([S])Br | 317
- C-S: C[S] + OC[CH]Br | 306
- C-Br: CS[CH]CO + bromine atom ([Br]) | 270
- C-C: CS[CH]Br + [CH2]O | 341
- C-O: [CH2]C(Br)SC + hydroxyl radical ([OH]) | 390
- C-H: [CH2]SC(Br)CO + hydrogen atom ([H]) | 398
- C-H: CS[C](Br)CO + hydrogen atom ([H]) | 393
- O-H: CSC(Br)C[O] + hydrogen atom ([H]) | 449